# Tautomers, computed (gas phase, 298.15 K, ±2 kJ/mol)

tautomer A	tautomer B	ΔH (A to B) (kJ/mol)	ΔG (A to B) (kJ/mol)	B at equilibrium (%)
NC(=O)c1cc2cccc(Br)c2[nH]1	NC(=O)C1C=c2cccc(Br)c2=N1	131.2	133.1	<1
NC(=O)c1cc2cccc(Br)c2[nH]1	NC(O)=C1C=c2cccc(Br)c2=N1	105.4	109.3	<1
NC(=O)c1cc2cccc(Br)c2[nH]1	N=C(O)C1C=c2cccc(Br)c2=N1	190.2	192.9	<1
NC(=O)c1cc2cccc(Br)c2[nH]1	N=C(O)c1cc2cccc(Br)c2[nH]1	53.0	56.6	<1
C=CC=CC(C=O)C(=O)O	CC=CC=C(C=O)C(=O)O	-31.1	-27.7	>99
C=CC=CC(C=O)C(=O)O	C=CC=CC(=CO)C(=O)O	-28.1	-21.8	>99
C=CC=CC(C=O)C(=O)O	C=CC=CC(C=O)=C(O)O	1.7	7.3	5
C=CCNS(=O)(=O)COC(C)=O	C=CCNS(=O)(=O)COC(=C)O	107.7	109.5	<1
CC(=O)OCCC(CN)C1CC1	C=C(O)OCCC(CN)C1CC1	104.1	112.3	<1
O=Cc1cccc(C(=O)CCc2ccccc2)c1	O=Cc1cccc(C(O)=CCc2ccccc2)c1	44.5	43.3	<1
CCC(CCC#N)CNC(C)=O	C=C(O)NCC(CC)CCC#N	114.3	117.7	<1
CCC(CCC#N)CNC(C)=O	CCC(CCC#N)CN=C(C)O	61.1	62.0	<1
FCCc1cccc(S)c1	FCC=C1C=C(S)C=CC1	125.8	124.6	<1
FCCc1cccc(S)c1	FCCC1=CC=CC(=S)C1	101.7	103.5	<1
FCCc1cccc(S)c1	FCC=C1CC=CC(=S)C1	128.9	130.9	<1
FCCc1cccc(S)c1	FCC=C1C=CCC(=S)C1	132.2	133.7	<1
CC#CC1CCC(c2ccc(C#N)cc2)C1=O	CC#CC1=C(O)C(c2ccc(C#N)cc2)CC1	10.5	9.5	2
CC#CC1CCC(c2ccc(C#N)cc2)C1=O	CC#CC1CCC(c2ccc(C#N)cc2)=C1O	15.5	15.5	<1